Conformers of OCc1coc(Nc2nc(C(F)(F)F)cs2)n1 (calculated, isolated molecules, atoms numbered as in the SMILES, hydrogens last, machine-learned potential, ±0.4 kJ/mol)

conformer	shape	relative energy (kJ/mol)
1	H18-O1-C2-C3 51°; O1-C2-C3-C4 121°; O5-C6-N7-C8 180°; C6-N7-C8-N9 179°; N9-C10-C11-F12 -59°	0.00
2	H18-O1-C2-C3 -179°; O1-C2-C3-C4 0°; O5-C6-N7-C8 -180°; C6-N7-C8-N9 -180°; N9-C10-C11-F12 180°	3.19
3	H18-O1-C2-C3 -52°; O1-C2-C3-C4 -120°; O5-C6-N7-C8 4°; C6-N7-C8-N9 178°; N9-C10-C11-F12 -59°	9.00